Proton affinities, computed (isolated molecules, 298.15 K, ±0.5 kcal/mol)

CC(=O)OC(CO)CO

ion formed,atom,proton affinity (kcal/mol)
CC(=[OH+])OC(CO)CO,O,211.0
CC(=O)[OH+]C(CO)CO,O,189.5

CC#CCOC(C)=O

ion formed,atom,proton affinity (kcal/mol)
CC#CCOC(C)=[OH+],O,201.4
CC#CC[OH+]C(C)=O,O,181.8

CC(=S)OCCN

ion formed,atom,proton affinity (kcal/mol)
CC(=S)OCC[NH3+],N,220.9

CC(=O)c1cncnc1

ion formed,atom,proton affinity (kcal/mol)
CC(=O)c1cnc[nH+]c1,N,210.3
CC(=[OH+])c1cncnc1,O,192.8

OCc1cccc(S)n1

ion formed,atom,proton affinity (kcal/mol)
OCc1cccc(S)[nH+]1,N,225.3
OCc1cccc([SH2+])n1,S,187.7

ONc1c[nH]cn1

ion formed,atom,proton affinity (kcal/mol)
ONc1c[nH]c[nH+]1,N,226.1
O[NH2+]c1c[nH]cn1,N,210.7

C#Cc1cc(S)on1

ion formed,atom,proton affinity (kcal/mol)
C#Cc1cc(S)o[nH+]1,N,206.0
C#Cc1cc([SH2+])on1,S,171.1

C#CCN=CC=C

ion formed,atom,proton affinity (kcal/mol)
C#CC[NH+]=CC=C,N,222.2

NCC(C=O)CC1CC1

ion formed,atom,proton affinity (kcal/mol)
[NH3+]CC(C=O)CC1CC1,N,224.9

CNS(=O)(=O)CCO

ion formed,atom,proton affinity (kcal/mol)
CNS(=O)(=[OH+])CCO,O,201.6

[N-]=[N+]=NC=CCS

ion formed,atom,proton affinity (kcal/mol)
[N-]=[N+]=NC=CC[SH2+],S,194.1

NCCSCN

ion formed,atom,proton affinity (kcal/mol)
NCCSC[NH3+],N,233.9
NCSCC[NH3+],N,233.7
NCC[SH+]CN,S,212.1